Computed tautomeric equilibria (isolated molecules, 298.15 K, machine-learned potential, ±0.6 kcal/mol):

tautomer A	tautomer B	ΔH (A to B) (kcal/mol)	ΔG (A to B) (kcal/mol)	B at equilibrium (%)
COC(=O)CC(C)(C)C(C)C	COC(O)=CC(C)(C)C(C)C	26.3	26.2	<1
C=CNC(=O)Nc1ccc(F)cc1	CC=NC(O)=Nc1ccc(F)cc1	13.5	13.4	<1
C=CNC(=O)Nc1ccc(F)cc1	CC=NC(=O)Nc1ccc(F)cc1	-2.7	-2.6	99
C=CNC(=O)Nc1ccc(F)cc1	C=CN=C(O)Nc1ccc(F)cc1	16.4	17.0	<1
C=CNC(=O)Nc1ccc(F)cc1	C=CNC(O)=Nc1ccc(F)cc1	12.4	12.3	<1